## Conformers, computed (gas phase, atoms numbered as in the SMILES, hydrogens last, from a machine-learned potential, ±0.1 kcal/mol)

### COCCC(=O)OC(=O)CCC#N

conformer: shape | ΔE (kcal/mol)
1: C1-O2-C3-C4 178°; O2-C3-C4-C5 -55°; C3-C4-C5-O6 137°; C4-C5-O7-C8 -52°; C5-O7-C8-O9 -6° | 0.00
2: C1-O2-C3-C4 -78°; O2-C3-C4-C5 -76°; C3-C4-C5-O6 -128°; C4-C5-O7-C8 52°; C5-O7-C8-O9 17° | 0.27
3: C1-O2-C3-C4 179°; O2-C3-C4-C5 -57°; C3-C4-C5-O6 -62°; C4-C5-O7-C8 -162°; C5-O7-C8-O9 -145° | 0.68
4: C1-O2-C3-C4 -180°; O2-C3-C4-C5 74°; C3-C4-C5-O6 114°; C4-C5-O7-C8 -46°; C5-O7-C8-O9 -19° | 1.40
5: C1-O2-C3-C4 -177°; O2-C3-C4-C5 -174°; C3-C4-C5-O6 42°; C4-C5-O7-C8 69°; C5-O7-C8-O9 4° | 1.77

### CC(=O)/C=C/C(=O)Cc1ccc(C(F)(F)F)cc1

1: C1-C2-C4-C5 2°; C4-C5-C6-O7 179°; C5-C6-C8-C9 78°; C6-C8-C9-C10 54°; C11-C12-C13-F14 -32° | 0.00
2: C1-C2-C4-C5 1°; C4-C5-C6-O7 178°; C5-C6-C8-C9 78°; C6-C8-C9-C10 -127°; C11-C12-C13-F14 -39° | 0.02
3: C1-C2-C4-C5 -1°; C4-C5-C6-O7 0°; C5-C6-C8-C9 62°; C6-C8-C9-C10 61°; C11-C12-C13-F14 25° | 0.66
4: C1-C2-C4-C5 -1°; C4-C5-C6-O7 -4°; C5-C6-C8-C9 59°; C6-C8-C9-C10 58°; C11-C12-C13-F14 24° | 0.69

### CC(=O)/C=C\C(=O)Cc1ccc(C(F)(F)F)cc1

1: C1-C2-C4-C5 -177°; C4-C5-C6-O7 102°; C5-C6-C8-C9 170°; C6-C8-C9-C10 104°; C11-C12-C13-F14 -159° | 0.00
2: C1-C2-C4-C5 -165°; C4-C5-C6-O7 -118°; C5-C6-C8-C9 8°; C6-C8-C9-C10 -110°; C11-C12-C13-F14 -41° | 0.09
3: C1-C2-C4-C5 -179°; C4-C5-C6-O7 -105°; C5-C6-C8-C9 2°; C6-C8-C9-C10 75°; C11-C12-C13-F14 154° | 0.10
4: C1-C2-C4-C5 -171°; C4-C5-C6-O7 -112°; C5-C6-C8-C9 6°; C6-C8-C9-C10 70°; C11-C12-C13-F14 63° | 0.13
5: C1-C2-C4-C5 178°; C4-C5-C6-O7 -105°; C5-C6-C8-C9 78°; C6-C8-C9-C10 -108°; C11-C12-C13-F14 -17° | 0.23

### O=C(Oc1ncc2nc(CO)oc2n1)c1cnccn1

1: O1-C2-O3-C4 1°; C2-O3-C4-N5 90°; N8-C9-C10-O11 2°; C9-C10-O11-H24 -4°; O1-C2-C15-C16 1°; hydrogen bond O11-H···N8 2.17 Å | 0.00
2: O1-C2-O3-C4 -138°; C2-O3-C4-N5 29°; N8-C9-C10-O11 -1°; C9-C10-O11-H24 1°; O1-C2-C15-C16 15°; hydrogen bond O11-H···N8 2.17 Å | 0.81
3: O1-C2-O3-C4 0°; C2-O3-C4-N5 91°; N8-C9-C10-O11 128°; C9-C10-O11-H24 65°; O1-C2-C15-C16 0° | 1.04
4: O1-C2-O3-C4 2°; C2-O3-C4-N5 88°; N8-C9-C10-O11 125°; C9-C10-O11-H24 66°; O1-C2-C15-C16 180° | 1.91

### C=C(C#N)[C@@H]1CN(C)[C@@H](OCC)C[C@@H]1OC

1: C1-C2-C5-C6 -3°; N7-C9-O10-C11 -148°; C9-O10-C11-C12 -177°; C13-C14-O15-C16 82°; C2 on C5 equatorial; C8 on N7 equatorial; O10 on C9 equatorial; O15 on C14 axial | 0.00
2: C1-C2-C5-C6 -3°; N7-C9-O10-C11 60°; C9-O10-C11-C12 114°; C13-C14-O15-C16 80°; C2 on C5 equatorial; C8 on N7 equatorial; O10 on C9 equatorial; O15 on C14 axial | 0.55
3: C1-C2-C5-C6 119°; N7-C9-O10-C11 -66°; C9-O10-C11-C12 -179°; C13-C14-O15-C16 76°; C2 on C5 equatorial; C8 on N7 axial; O10 on C9 equatorial; O15 on C14 axial | 1.09
4: C1-C2-C5-C6 122°; N7-C9-O10-C11 -149°; C9-O10-C11-C12 -179°; C13-C14-O15-C16 71°; C2 on C5 equatorial; C8 on N7 equatorial; O10 on C9 equatorial; O15 on C14 axial | 1.19

### C=C(C#N)[C@@H]1CN(C)[C@H](OCC)C[C@@H]1OC

1: C1-C2-C5-C6 -137°; N7-C9-O10-C11 152°; C9-O10-C11-C12 180°; C13-C14-O15-C16 63°; C2 on C5 equatorial; C8 on N7 equatorial; O10 on C9 axial; O15 on C14 axial | 0.00
2: C1-C2-C5-C6 2°; N7-C9-O10-C11 65°; C9-O10-C11-C12 179°; C13-C14-O15-C16 60°; C2 on C5 equatorial; C8 on N7 axial; O10 on C9 axial; O15 on C14 axial | 0.48
3: C1-C2-C5-C6 139°; N7-C9-O10-C11 -61°; C9-O10-C11-C12 -113°; C13-C14-O15-C16 174°; C2 on C5 axial; C8 on N7 equatorial; O10 on C9 equatorial; O15 on C14 equatorial | 1.01
4: C1-C2-C5-C6 27°; N7-C9-O10-C11 151°; C9-O10-C11-C12 178°; C13-C14-O15-C16 72°; C2 on C5 axial; C8 on N7 equatorial; O10 on C9 equatorial; O15 on C14 equatorial | 1.26